## Isomers of C11H19N (computed, isolated molecules, 298.15 K, ±0.9 kJ/mol)

isomer                            relative enthalpy (kJ/mol)
C1CC[C@@]23CCC[C@H]2NC[C@@H]3C1   144.6
C1CC[C@@]23CCC[C@H]2NC[C@H]3C1    46.4
C1CC[C@@]23CCC[C@@H]2NC[C@@H]3C1  9.1
C1CC[C@@]23CCC[C@@H]2NC[C@H]3C1   0.0